# Proton affinities (calculated, isolated molecules, 298.15 K, from a machine-learned potential, ±2 kJ/mol)

## C=CCC(O)CCl

ion formed,atom,proton affinity (kJ/mol)
C=CCC([OH2+])CCl,O,807

## CC(=S)OCc1ccco1

ion formed,atom,proton affinity (kJ/mol)
CC(=[SH+])OCc1ccco1,S,863
CC(=S)[OH+]Cc1ccco1,O,762

## COC(=O)C(C)CCSC

ion formed,atom,proton affinity (kJ/mol)
COC(=[OH+])C(C)CCSC,O,886
COC(=O)C(C)CC[SH+]C,S,885

## C#Cc1cccc(NCNC(C)=O)c1

ion formed,atom,proton affinity (kJ/mol)
C#Cc1cccc([NH2+]CNC(C)=O)c1,N,930
C#Cc1cccc(NCNC(C)=[OH+])c1,O,914

## C=CCC(=O)NCO

ion formed,atom,proton affinity (kJ/mol)
C=CCC(=[OH+])NCO,O,879

## C#Cc1cocc1O

ion formed,atom,proton affinity (kJ/mol)
C#Cc1cocc1[OH2+],O,716

## C=CC(=O)CC#N

ion formed,atom,proton affinity (kJ/mol)
C=CC(=O)CC#[NH+],N,793
C=CC(=[OH+])CC#N,O,790

## CSc1ccncc1-c1ccccc1

ion formed,atom,proton affinity (kJ/mol)
CSc1cc[nH+]cc1-c1ccccc1,N,963
C[SH+]c1ccncc1-c1ccccc1,S,838